**Isomers, calculated (isolated molecules, 298.15 K, machine-learned potential, ±0.01 eV)**

C6H5BrClFN2O2S:

isomer,ΔH relative to the lowest isomer listed (eV)
NC(=O)c1nc(F)sc1[C@H](Cl)[C@H](O)Br,0.000
NC(=O)c1nc(F)sc1[C@H](Cl)[C@@H](O)Br,0.026

C15H14O:

isomer,ΔH relative to the lowest isomer listed (eV)
CC#C/C=C/C=C/C=C\Oc1ccccc1,0.000
CC#C/C=C/C=C/C=C/Oc1ccccc1,0.015
CC#C/C=C/C=C\C=C/Oc1ccccc1,0.059
CC#C/C=C/C=C\C=C\Oc1ccccc1,0.070

C8H8ClN:

isomer,ΔH relative to the lowest isomer listed (eV)
Cl/C=C\Cc1ccncc1,0.000
Cl/C=C/Cc1ccncc1,0.025